Conformers, calculated (gas phase, atoms numbered as in the SMILES, hydrogens last, machine-learned potential, ±0.004 eV)

CO[C@@H]1CCC[C@@H](N)[C@@H]1NN

conformer,shape,relative energy (eV)
1,C1-O2-C3-C4 -69°; C6-C7-N8-H23 170°; C7-C9-N10-N11 175°; C9-N10-N11-H27 90°; O2 on C3 axial; N8 on C7 equatorial; N10 on C9 equatorial,0.000
2,C1-O2-C3-C4 -73°; C6-C7-N8-H23 170°; C7-C9-N10-N11 167°; C9-N10-N11-H27 -85°; O2 on C3 axial; N8 on C7 equatorial; N10 on C9 equatorial,0.033
3,C1-O2-C3-C4 -74°; C6-C7-N8-H23 165°; C7-C9-N10-N11 -63°; C9-N10-N11-H27 -28°; O2 on C3 axial; N8 on C7 equatorial; N10 on C9 equatorial; hydrogen bond N11-H···O2 2.05 Å,0.065
4,C1-O2-C3-C4 -76°; C6-C7-N8-H23 -174°; C7-C9-N10-N11 76°; C9-N10-N11-H27 86°; O2 on C3 equatorial; N8 on C7 axial; N10 on C9 axial; hydrogen bond N10-H···O2 2.21 Å,0.067
5,C1-O2-C3-C4 -89°; C6-C7-N8-H23 -143°; C7-C9-N10-N11 172°; C9-N10-N11-H27 -87°; O2 on C3 axial; N8 on C7 equatorial; N10 on C9 equatorial,0.155

CO[C@@H]1CCC[C@H](N)[C@H]1NN

conformer,shape,relative energy (eV)
1,C1-O2-C3-C4 -73°; C6-C7-N8-H23 -55°; C7-C9-N10-N11 74°; C9-N10-N11-H27 90°; O2 on C3 equatorial; N8 on C7 equatorial; N10 on C9 equatorial,0.000
2,C1-O2-C3-C4 -82°; C6-C7-N8-H23 65°; C7-C9-N10-N11 -152°; C9-N10-N11-H27 -73°; O2 on C3 equatorial; N8 on C7 equatorial; N10 on C9 equatorial; hydrogen bond N10-H···N8 2.25 Å,0.053
3,C1-O2-C3-C4 -74°; C6-C7-N8-H23 -46°; C7-C9-N10-N11 70°; C9-N10-N11-H27 35°; O2 on C3 equatorial; N8 on C7 equatorial; N10 on C9 equatorial,0.056
4,C1-O2-C3-C4 -75°; C6-C7-N8-H23 -53°; C7-C9-N10-N11 -82°; C9-N10-N11-H27 -80°; O2 on C3 equatorial; N8 on C7 equatorial; N10 on C9 equatorial; hydrogen bond N10-H···O2 2.17 Å,0.070
5,C1-O2-C3-C4 -84°; C6-C7-N8-H23 64°; C7-C9-N10-N11 -149°; C9-N10-N11-H27 -60°; O2 on C3 equatorial; N8 on C7 equatorial; N10 on C9 equatorial; hydrogen bond N10-H···N8 2.21 Å; hydrogen bond N11-H···O2 2.12 Å,0.118

CO[C@@H]1CCC[C@@H](/N=C/n2nnc(C(=O)Nc3ncsn3)n2)C1

conformer,shape,relative energy (eV)
1,C1-O2-C3-C4 -69°; C6-C7-N8-C9 -122°; N8-C9-N10-N11 1°; N12-C13-C14-O15 -179°; C13-C14-N16-C17 -178°; O2 on C3 axial; N8 on C7 equatorial,0.000
2,C1-O2-C3-C4 -74°; C6-C7-N8-C9 -123°; N8-C9-N10-N11 179°; N12-C13-C14-O15 -2°; C13-C14-N16-C17 179°; O2 on C3 equatorial; N8 on C7 axial,0.016
3,C1-O2-C3-C4 -76°; C6-C7-N8-C9 -120°; N8-C9-N10-N11 180°; N12-C13-C14-O15 178°; C13-C14-N16-C17 179°; O2 on C3 equatorial; N8 on C7 axial,0.026
4,C1-O2-C3-C4 -163°; C6-C7-N8-C9 -119°; N8-C9-N10-N11 3°; N12-C13-C14-O15 0°; C13-C14-N16-C17 179°; O2 on C3 equatorial; N8 on C7 axial,0.125
5,C1-O2-C3-C4 54°; C6-C7-N8-C9 -123°; N8-C9-N10-N11 179°; N12-C13-C14-O15 3°; C13-C14-N16-C17 -179°; O2 on C3 equatorial; N8 on C7 axial,0.167

CO[C@@H]1CCC[C@H](/N=C\n2nnc(C(=O)Nc3ncsn3)n2)C1

conformer,shape,relative energy (eV)
1,C1-O2-C3-C4 -167°; C6-C7-N8-C9 89°; N8-C9-N10-N11 -11°; N12-C13-C14-O15 180°; C13-C14-N16-C17 -178°; O2 on C3 equatorial; N8 on C7 equatorial,0.000
2,C1-O2-C3-C4 -75°; C6-C7-N8-C9 151°; N8-C9-N10-N11 11°; N12-C13-C14-O15 -3°; C13-C14-N16-C17 180°; O2 on C3 equatorial; N8 on C7 equatorial,0.054
3,C1-O2-C3-C4 57°; C6-C7-N8-C9 154°; N8-C9-N10-N11 -177°; N12-C13-C14-O15 179°; C13-C14-N16-C17 -179°; O2 on C3 equatorial; N8 on C7 equatorial,0.067
4,C1-O2-C3-C4 -169°; C6-C7-N8-C9 159°; N8-C9-N10-N11 180°; N12-C13-C14-O15 -178°; C13-C14-N16-C17 -179°; O2 on C3 axial; N8 on C7 axial,0.103
5,C1-O2-C3-C4 -72°; C6-C7-N8-C9 156°; N8-C9-N10-N11 1°; N12-C13-C14-O15 -123°; C13-C14-N16-C17 19°; O2 on C3 equatorial; N8 on C7 equatorial,0.111